Reaction enthalpies from bond strengths (computed, isolated molecules, 298.15 K, bond dissociation enthalpies in kcal/mol, ±0.5 kcal/mol)

NC(C(=O)OCBr)c1ccccc1 + methane (C) → bromomethane (CBr) + COC(=O)C(N)c1ccccc1
Broken: Br-C in NC(C(=O)OCBr)c1ccccc1 68.4, C-H in methane (C) 104.7
Formed: Br-C in bromomethane (CBr) 70.2, C-H in COC(=O)C(N)c1ccccc1 99.7
ΔH = 173.1 - 169.9 = 3.2 kcal/mol

C#CC=CC(=O)OCC(C)C + hydrogen ([H][H]) → C#CC=CC(=O)O + isobutane (CC(C)C)
Broken: O-C in C#CC=CC(=O)OCC(C)C 91.3, H-H in hydrogen ([H][H]) 104.1
Formed: O-H in C#CC=CC(=O)O 110.4, C-H in isobutane (CC(C)C) 101.8
ΔH = 195.4 - 212.2 = -16.8 kcal/mol

NS(=O)(=O)c1cn[nH]c1 + chloromethane (CCl) → CS(=O)(=O)c1cn[nH]c1 + NCl
Broken: S-N in NS(=O)(=O)c1cn[nH]c1 77.3, C-Cl in chloromethane (CCl) 83.6
Formed: S-C in CS(=O)(=O)c1cn[nH]c1 72.7, N-Cl in NCl 61.3
ΔH = 160.9 - 134.0 = 26.9 kcal/mol